**Computed conformers (isolated molecules, atoms numbered as in the SMILES, hydrogens last, ±0.4 kJ/mol)**

**Cc1[nH]nnc1[C@H](C)[C@]1(O)CCC[C@@H]2CCN(C(F)F)[C@@H]21**

conformer: shape, energy above the lowest (kJ/mol)
1: N5-C6-C7-C8 71°; C6-C7-C9-O10 69°; C7-C9-O10-H30 -49°; C16-N17-C18-F19 57°; C7 on C9 equatorial; O10 on C9 axial; C15 on C14 equatorial; N17 on C21 axial; hydrogen bond O10-H···N5 2.02 Å, 0.0
2: N5-C6-C7-C8 70°; C6-C7-C9-O10 69°; C7-C9-O10-H30 -47°; C16-N17-C18-F19 -140°; C7 on C9 equatorial; O10 on C9 axial; C15 on C14 equatorial; N17 on C21 axial; hydrogen bond O10-H···N5 2.00 Å, 10.7
3: N5-C6-C7-C8 70°; C6-C7-C9-O10 73°; C7-C9-O10-H30 -52°; C16-N17-C18-F19 61°; hydrogen bond O10-H···N5 2.07 Å, 13.3
4: N5-C6-C7-C8 -176°; C6-C7-C9-O10 -72°; C7-C9-O10-H30 49°; C16-N17-C18-F19 50°; hydrogen bond O10-H···N5 2.00 Å, 14.6

**Cc1[nH]nnc1[C@H](C)[C@@]1(O)CCC[C@H]2CCN(C(F)F)[C@H]21**

1: N5-C6-C7-C8 81°; C6-C7-C9-O10 67°; C7-C9-O10-H30 -50°; C16-N17-C18-F19 -47°; hydrogen bond O10-H···N5 2.01 Å, 0.0
2: N5-C6-C7-C8 68°; C6-C7-C9-O10 67°; C7-C9-O10-H30 -45°; C16-N17-C18-F19 -75°; C7 on C9 equatorial; O10 on C9 axial; C15 on C14 equatorial; N17 on C21 axial; hydrogen bond O10-H···N5 1.99 Å, 5.7
3: N5-C6-C7-C8 42°; C6-C7-C9-O10 -43°; C7-C9-O10-H30 64°; C16-N17-C18-F19 -54°; C7 on C9 equatorial; O10 on C9 axial; C15 on C14 equatorial; N17 on C21 axial, 7.5
4: N5-C6-C7-C8 86°; C6-C7-C9-O10 63°; C7-C9-O10-H30 -51°; C16-N17-C18-F19 167°; hydrogen bond O10-H···N5 1.91 Å, 8.8
5: N5-C6-C7-C8 -153°; C6-C7-C9-O10 -40°; C7-C9-O10-H30 -12°; C16-N17-C18-F19 178°; C7 on C9 equatorial; O10 on C9 axial; C15 on C14 equatorial; N17 on C21 axial; hydrogen bond O10-H···N5 2.02 Å, 20.4

**Cc1[nH]nnc1[C@H](C)[C@@]1(O)CCC[C@@H]2CCN(C(F)F)[C@H]21**

1: N5-C6-C7-C8 -125°; C6-C7-C9-O10 78°; C7-C9-O10-H30 73°; C16-N17-C18-F19 -52°; C7 on C9 axial; O10 on C9 equatorial; C15 on C14 equatorial; N17 on C21 equatorial, 0.0
2: N5-C6-C7-C8 -127°; C6-C7-C9-O10 70°; C7-C9-O10-H30 -89°; C16-N17-C18-F19 161°; C7 on C9 axial; O10 on C9 equatorial; C15 on C14 equatorial; N17 on C21 equatorial, 3.3
3: N5-C6-C7-C8 72°; C6-C7-C9-O10 67°; C7-C9-O10-H30 -53°; C16-N17-C18-F19 175°; C7 on C9 axial; O10 on C9 equatorial; C15 on C14 equatorial; N17 on C21 equatorial; hydrogen bond O10-H···N5 2.05 Å, 9.3
4: N5-C6-C7-C8 41°; C6-C7-C9-O10 -67°; C7-C9-O10-H30 166°; C16-N17-C18-F19 -58°; C7 on C9 axial; O10 on C9 equatorial; C15 on C14 equatorial; N17 on C21 equatorial, 11.6
5: N5-C6-C7-C8 44°; C6-C7-C9-O10 -59°; C7-C9-O10-H30 62°; C16-N17-C18-F19 65°, 14.2

**Cc1[nH]nnc1[P@](C)[C@H](N)C(F)(F)F**

1: N5-C6-P7-C8 40°; C6-P7-C9-N10 55°; P7-C9-N10-H23 -52°; P7-C9-C11-F12 66°; hydrogen bond N10-H···N5 2.25 Å, 0.0
2: N5-C6-P7-C8 46°; C6-P7-C9-N10 57°; P7-C9-N10-H23 -176°; P7-C9-C11-F12 -55°; hydrogen bond N10-H···N5 2.22 Å, 0.1
3: N5-C6-P7-C8 30°; C6-P7-C9-N10 49°; P7-C9-N10-H23 84°; P7-C9-C11-F12 -49°; hydrogen bond N10-H···N5 2.29 Å, 3.7
4: N5-C6-P7-C8 30°; C6-P7-C9-N10 -74°; P7-C9-N10-H23 -66°; P7-C9-C11-F12 172°, 5.2

**Cc1[nH]nnc1[P@](C)C[C@@H](C)CS(N)(=O)=O**

1: N5-C6-P7-C8 44°; C6-P7-C9-C10 -68°; P7-C9-C10-C11 170°; C9-C10-C12-S13 153°; C10-C12-S13-N14 -179°, 0.0
2: N5-C6-P7-C8 32°; C6-P7-C9-C10 -158°; P7-C9-C10-C11 -63°; C9-C10-C12-S13 61°; C10-C12-S13-N14 168°, 8.2
3: N5-C6-P7-C8 54°; C6-P7-C9-C10 173°; P7-C9-C10-C11 67°; C9-C10-C12-S13 170°; C10-C12-S13-N14 -168°, 12.8
4: N5-C6-P7-C8 -143°; C6-P7-C9-C10 -82°; P7-C9-C10-C11 -58°; C9-C10-C12-S13 74°; C10-C12-S13-N14 65°, 14.8
5: N5-C6-P7-C8 59°; C6-P7-C9-C10 -90°; P7-C9-C10-C11 60°; C9-C10-C12-S13 171°; C10-C12-S13-N14 82°, 14.9

**Cc1[nH]nnc1S[C@H]1c2ccccc2C[C@H]1NN**

1: N5-C6-S7-C8 -92°; C6-S7-C8-C9 -58°; C15-C16-N17-N18 -179°; C16-N17-N18-H32 151°; hydrogen bond N17-H···N5 2.27 Å, 0.0
2: N5-C6-S7-C8 -70°; C6-S7-C8-C9 156°; C15-C16-N17-N18 -58°; C16-N17-N18-H32 -83°, 27.3
3: N5-C6-S7-C8 -92°; C6-S7-C8-C9 -49°; C15-C16-N17-N18 -172°; C16-N17-N18-H32 93°, 29.1
4: N5-C6-S7-C8 49°; C6-S7-C8-C9 158°; C15-C16-N17-N18 -158°; C16-N17-N18-H32 23°, 30.9